Calculated positions (Å) and forces (eV/Å, ±0.009), distorted molecules. Atoms in the order of the SMILES, hydrogens last

NCc1ccc(O)o1:

Energy above the relaxed shape: 2.309 eV

{"atoms": ["N", "C", "C", "C", "C", "C", "O", "O", "H", "H", "H", "H", "H", "H", "H"],
 "positions": [[-1.67, -1.228, 1.474], [-0.189, -0.981, 1.478], [0.25, -0.012, 0.381], [0.638, 1.19, 0.374], [0.833, 1.608, -0.856], [0.56, 0.514, -1.587], [0.559, 0.305, -3.055], [0.18, -0.448, -0.831], [-2.266, -0.469, 1.538], [-1.923, -1.781, 0.573], [0.243, -1.928, 1.401], [0.038, -0.603, 2.397], [0.862, 1.88, 1.357], [1.341, 2.571, -1.291], [0.314, -0.555, -3.101]],
 "forces": [[1.416, -3.849, -2.24], [-2.757, 1.333, -2.816], [-1.942, -5.748, 5.138], [2.047, 6.994, 8.931], [2.73, 4.259, -6.634], [0.54, 1.711, -6.146], [1.111, 4.307, 4.296], [-1.127, -3.941, -2.648], [-0.825, 2.008, 0.02], [0.498, 1.475, 2.199], [0.866, -1.352, -0.373], [0.816, 1.217, 2.415], [-0.773, -2.065, -2.596], [-1.422, -2.088, 1.15], [-1.179, -4.262, -0.697]]}

[N-]=[N+]=CCC=O:

Energy above the relaxed shape: 0.287 eV

{"atoms": ["N", "N", "C", "C", "C", "O", "H", "H", "H", "H"],
 "positions": [[-0.499, 2.913, -0.578], [-0.6, 1.791, -0.512], [-0.739, 0.435, -0.495], [0.499, -0.374, -0.326], [0.457, -1.047, 1.026], [0.519, -2.26, 1.284], [-1.648, 0.059, -0.775], [1.386, 0.244, -0.278], [0.648, -1.155, -1.062], [0.255, -0.334, 1.852]],
 "forces": [[0.104, 0.6, 0.211], [-0.64, -3.186, -0.397], [2.587, 3.309, 0.398], [0.148, -0.83, 0.736], [-0.463, -2.171, 1.311], [0.046, 2.545, -1.002], [-2.059, -0.596, -0.523], [0.198, 0.37, -0.276], [-0.097, 0.058, -0.401], [0.176, -0.097, -0.055]]}

CS(=O)(=O)c1ccc([N+](=O)[O-])o1:

Energy above the relaxed shape: 1.025 eV

{"atoms": ["C", "S", "O", "O", "C", "C", "C", "C", "N", "O", "O", "O", "H", "H", "H", "H", "H"],
 "positions": [[2.639, 0.046, -0.493], [1.768, -0.01, 1.036], [2.095, -1.219, 1.722], [1.89, 1.263, 1.667], [0.1, -0.219, 0.53], [-0.768, -1.241, 0.762], [-2.0, -0.846, 0.163], [-1.746, 0.373, -0.376], [-2.602, 1.25, -1.124], [-3.752, 0.861, -1.276], [-2.124, 2.29, -1.542], [-0.486, 0.787, -0.172], [4.001, 0.229, -0.153], [2.277, 0.89, -1.073], [2.498, -0.896, -1.015], [-0.54, -2.145, 1.298], [-2.936, -1.371, 0.128]],
 "forces": [[3.713, 0.482, 0.964], [0.409, 0.039, 0.129], [-0.066, 0.01, -0.012], [-0.061, -0.001, 0.006], [0.005, 0.002, -0.066], [0.017, -0.004, 0.002], [0.018, -0.002, 0.013], [-0.012, 0.02, -0.007], [-0.003, 0.012, -0.007], [0.012, 0.003, 0.003], [-0.007, -0.013, 0.001], [-0.004, -0.017, 0.003], [-4.486, -0.599, -1.069], [0.229, 0.094, 0.022], [0.249, -0.024, 0.025], [-0.005, 0.005, -0.007], [-0.008, -0.006, 0.0]]}